## Conformers, calculated (gas phase, atoms numbered as in the SMILES, hydrogens last, machine-learned potential, ±0.1 kcal/mol)

### N#Cc1ccc(CCCB(O)O)cc1

conformer: shape | energy above the lowest (kcal/mol)
1: C5-C6-C7-C8 94°; C6-C7-C8-C9 178°; C7-C8-C9-B10 -68°; C8-C9-B10-O11 -17°; C9-B10-O11-H23 -177° | 0.00
2: C5-C6-C7-C8 107°; C6-C7-C8-C9 -63°; C7-C8-C9-B10 -177°; C8-C9-B10-O11 -175°; C9-B10-O11-H23 1° | 0.26
3: C5-C6-C7-C8 -95°; C6-C7-C8-C9 63°; C7-C8-C9-B10 -76°; C8-C9-B10-O11 -33°; C9-B10-O11-H23 8° | 0.32

### C#Cc1cscc1NC(C)=O

1: C6-C7-N8-C9 -1°; C7-N8-C9-C10 -178° | 0.00
2: C6-C7-N8-C9 -1°; C7-N8-C9-C10 0° | 4.39

### CC(C)(C)CNS(=O)(=O)CCl

1: C1-C2-C5-N6 58°; C2-C5-N6-S7 145°; C5-N6-S7-O8 -49°; N6-S7-C10-Cl11 55° | 0.00
2: C1-C2-C5-N6 -62°; C2-C5-N6-S7 113°; C5-N6-S7-O8 -155°; N6-S7-C10-Cl11 -57° | 0.60
3: C1-C2-C5-N6 -62°; C2-C5-N6-S7 124°; C5-N6-S7-O8 147°; N6-S7-C10-Cl11 -57° | 0.71
4: C1-C2-C5-N6 179°; C2-C5-N6-S7 103°; C5-N6-S7-O8 -8°; N6-S7-C10-Cl11 -179° | 2.51
5: C1-C2-C5-N6 61°; C2-C5-N6-S7 161°; C5-N6-S7-O8 15°; N6-S7-C10-Cl11 175° | 2.97